**Geometry and vibrations (computed, isolated molecules, Å, at the energy minimum)**

COC(=O)C/C=N/CC#N, C6H8N2O2:

18
C6H8N2O2
H -2.373 3.834 1.227
H 1.128 1.141 0.473
C 0.329 0.447 0.727
H 0.790 -2.988 -1.138
C 1.668 -2.358 -1.311
N 3.781 -3.651 -0.451
C 0.531 -0.853 0.022
H 0.358 0.298 1.809
N 1.575 -1.055 -0.669
H -3.230 2.278 1.045
H -2.519 3.061 -0.376
C -2.408 2.893 0.692
C -1.008 1.054 0.385
O -1.155 2.250 0.964
C 2.856 -3.073 -0.833
H 1.776 -2.207 -2.385
H -0.255 -1.606 0.131
O -1.843 0.536 -0.313

Frequencies (harmonic, cm-1): 27, 32, 67, 79, 149, 172, 221, 273, 296, 342, 359, 368, 551, 570, 600, 715, 854, 911, 946, 1001, 1015, 1035, 1069, 1134, 1186, 1211, 1227, 1244, 1258, 1359, 1370, 1421, 1453, 1482, 1484, 1498, 1508, 1734, 1792, 2303, 3015, 3051, 3057, 3069, 3099, 3129, 3153, 3186
Zero-point energy: 365.3 kJ/mol
Entropy at 298.15 K (vibrations below 60 cm^-1 counted as 60): 436.1 J/(mol K)
Rotational constants (GHz): 6.484, 0.426, 0.409

C=C(C)[C@H]1CC[C@H](CC(C)=O)C1=O, C11H16O2:

29
C11H16O2
H -1.317 -2.556 -0.258
C 0.880 -1.488 -2.041
H 1.946 -3.075 -2.909
H 0.298 -2.628 0.444
H 1.142 -3.456 -1.294
H 0.871 1.872 2.126
C 1.345 -2.739 -2.075
C -1.304 3.522 1.785
C -0.053 1.296 2.033
O 1.521 0.928 -0.408
C -0.498 -1.952 0.128
H -1.027 -1.628 2.233
H -2.145 3.964 1.260
H -0.820 -0.428 -1.338
H 1.073 -0.511 1.922
H -0.418 4.140 1.631
H 1.650 0.372 -2.761
H -1.844 -0.557 1.088
H -0.443 1.176 3.047
C -1.027 2.145 1.243
C 0.718 0.102 -0.049
O -1.532 1.749 0.215
C 1.148 -0.513 -3.148
C -0.906 -1.064 1.309
H -1.497 3.490 2.856
H 0.207 -0.182 -3.593
C 0.234 -0.048 1.391
C 0.037 -0.965 -0.911
H 1.760 -0.963 -3.927

Frequencies (harmonic, cm-1): 37, 45, 54, 92, 112, 120, 171, 191, 209, 253, 274, 291, 361, 401, 430, 460, 502, 512, 540, 568, 641, 687, 711, 782, 800, 840, 885, 905, 912, 933, 962, 978, 997, 1009, 1022, 1052, 1070, 1089, 1134, 1160, 1176, 1182, 1204, 1251, 1260, 1292, 1304, 1329, 1332, 1368, 1384, 1392, 1405, 1414, 1444, 1452, 1474, 1485, 1487, 1498, 1508, 1510, 1702, 1771, 1793, 3000, 3019, 3033, 3037, 3046, 3047, 3067, 3077, 3104, 3112, 3118, 3122, 3134, 3153, 3165, 3240
Zero-point energy: 652.5 kJ/mol
Entropy at 298.15 K (vibrations below 60 cm^-1 counted as 60): 489.4 J/(mol K)
Rotational constants (GHz): 1.547, 0.503, 0.444